## Calculated bonds broken and formed (isolated molecules, 298.15 K, bond dissociation enthalpies in kcal/mol, ±0.5 kcal/mol)

CC(=O)Nc1cccnc1Cl + hydrogen, [H][H] -> hydrogen chloride, Cl + 3-acetamidopyridine, CC(=O)Nc1cccnc1: ΔH -11.7 kcal/mol
  broken: Cl-C in CC(=O)Nc1cccnc1Cl 93.0, H-H in hydrogen, [H][H] 104.1
  formed: Cl-H in hydrogen chloride, Cl 103.0, C-H in 3-acetamidopyridine, CC(=O)Nc1cccnc1 105.8

C#CC(O)C(=O)OCC=O + hydrogen chloride, Cl -> C#CC(O)C(=O)OC(Cl)C=O + hydrogen, [H][H]: ΔH 18.3 kcal/mol
  broken: C-H in C#CC(O)C(=O)OCC=O 89.7, Cl-H in hydrogen chloride, Cl 103.0
  formed: C-Cl in C#CC(O)C(=O)OC(Cl)C=O 70.3, H-H in hydrogen, [H][H] 104.1

Nc1ccc(-c2ccc([N+](=O)[O-])s2)cc1 + hydrogen, [H][H] -> O=[N+]([O-])c1ccc(-c2ccccc2)s1 + ammonia, N: ΔH -10.9 kcal/mol
  broken: C-N in Nc1ccc(-c2ccc([N+](=O)[O-])s2)cc1 105.5, H-H in hydrogen, [H][H] 104.1
  formed: C-H in O=[N+]([O-])c1ccc(-c2ccccc2)s1 113.3, N-H in ammonia, N 107.2

CC(C)(C=O)CC(N)=O + hydrogen sulfide, S -> O=CS + CC(C)CC(N)=O: ΔH 2.5 kcal/mol
  broken: C-C in CC(C)(C=O)CC(N)=O 82.7, S-H in hydrogen sulfide, S 90.9
  formed: C-S in O=CS 73.9, C-H in CC(C)CC(N)=O 97.2

NC(CO)Cc1ccc(F)cc1 + hydrogen chloride, Cl -> NC(Cl)CO + Cc1ccc(F)cc1: ΔH 2.2 kcal/mol
  broken: C-C in NC(CO)Cc1ccc(F)cc1 72.9, Cl-H in hydrogen chloride, Cl 103.0
  formed: C-Cl in NC(Cl)CO 84.1, C-H in Cc1ccc(F)cc1 89.6